Calculated deprotonation enthalpies (gas phase, 298.15 K, ±0.02 eV)

**O=C(CCF)ON=CO**

| ion formed | atom | deprotonation enthalpy (eV) |
| --- | --- | --- |
| O=C(CCF)ON=C[O-] | O | 14.327 |
| O=C([CH-]CF)ON=CO | C | 15.272 |

**C#CCC[SiH2]Br**

| ion formed | atom | deprotonation enthalpy (eV) |
| --- | --- | --- |
| [C-]#CCC[SiH2]Br | C | 16.238 |

**C#Cc1cnc(N)cn1**

| ion formed | atom | deprotonation enthalpy (eV) |
| --- | --- | --- |
| C#Cc1cnc([NH-])cn1 | N | 15.059 |
| [C-]#Cc1cnc(N)cn1 | C | 15.994 |

**O=CC(=O)CC(=O)O**

| ion formed | atom | deprotonation enthalpy (eV) |
| --- | --- | --- |
| O=CC(=O)[CH-]C(=O)O | C | 13.843 |
| O=CC(=O)CC(=O)[O-] | O | 14.229 |

**NC(=O)n1cnnn1**

| ion formed | atom | deprotonation enthalpy (eV) |
| --- | --- | --- |
| [NH-]C(=O)n1cnnn1 | N | 14.586 |

**COCC(O)C=CC=O**

| ion formed | atom | deprotonation enthalpy (eV) |
| --- | --- | --- |
| COCC([O-])C=CC=O | O | 15.563 |

**CC(C)C1COC(S)C1**

| ion formed | atom | deprotonation enthalpy (eV) |
| --- | --- | --- |
| CC(C)C1COC([S-])C1 | S | 15.141 |

**CS(=O)(=O)OCC(=O)O**

| ion formed | atom | deprotonation enthalpy (eV) |
| --- | --- | --- |
| CS(=O)(=O)OCC(=O)[O-] | O | 14.165 |
| [CH2-]S(=O)(=O)OCC(=O)O | C | 15.015 |
| CS(=O)(=O)O[CH-]C(=O)O | C | 15.174 |

**C=CCC(=O)C=CCS**

| ion formed | atom | deprotonation enthalpy (eV) |
| --- | --- | --- |
| C=CCC(=O)C=CC[S-] | S | 14.765 |
| C=C[CH-]C(=O)C=CCS | C | 15.018 |

**CSc1cc(N)no1**

| ion formed | atom | deprotonation enthalpy (eV) |
| --- | --- | --- |
| CSc1cc([NH-])no1 | N | 15.616 |